## Computed electron affinities of radicals (gas phase, 298.15 K, from a machine-learned potential, ±1.9 kJ/mol)

radical             anion                electron affinity (kJ/mol)
[NH]CC1=CCCC1       [NH-]CC1=CCCC1       82
[NH]CC1C=CCC1       [NH-]CC1C=CCC1       78
[O]C(=O)C1C=CCC1    O=C([O-])C1C=CCC1    332
O=C(O)[C]1C=CCC1    O=C(O)[C-]1C=CCC1    137
[O]C(=O)CC1=CCCC1   O=C([O-])CC1=CCCC1   334
O=C(O)[CH]C1=CCCC1  O=C(O)[CH-]C1=CCCC1  165
O=C[C]1CCC=C1CF     O=C[C-]1CCC=C1CF     168
[O]B(O)C1C=CCC1     [O-]B(O)C1C=CCC1     292
[O]C1=CCCC1         [O-]C1=CCCC1         157
OC1CCC=C1[S]        OC1CCC=C1[S-]        239
[O]CC1=CCCC1        [O-]CC1=CCCC1        186